# Computed bonds broken and formed (gas phase, 298.15 K, bond dissociation enthalpies in kJ/mol, machine-learned potential, ±2 kJ/mol)

CCC1COC(C2CC2)C1 + OO → O + OCCC1COC(C2CC2)C1
Broken: H-C in CCC1COC(C2CC2)C1 424, O-O in OO 210
Formed: H-O in O 496, C-O in OCCC1COC(C2CC2)C1 399
ΔH = 634 - 895 = -261 kJ/mol